Computed effects of one substituent (isolated molecules, 298.15 K, ±2 kJ/mol)

**Bond dissociation enthalpy**

substituent: molecule, product, bond dissociation enthalpy (kJ/mol)
vinyl: C=CCCCCNC(C)=O, C=C[CH]CCCNC(C)=O + [H], 358.0
phenyl: CC(=O)NCCCCc1ccccc1, CC(=O)NCCC[CH]c1ccccc1 + [H], 365.6
formyl: CC(=O)NCCCCC=O, CC(=O)NCCC[CH]C=O + [H], 366.8
dimethylamino: CC(=O)NCCCCN(C)C, CC(=O)NCCC[CH]N(C)C + [H], 390.7
methoxy: COCCCCNC(C)=O, CO[CH]CCCNC(C)=O + [H], 399.2
aminomethyl: CC(=O)NCCCCCN, CC(=O)NCCC[CH]CN + [H], 401.3
benzyl: CC(=O)NCCCCCc1ccccc1, CC(=O)NCCC[CH]Cc1ccccc1 + [H], 409.4
fluoro: CC(=O)NCCCCF, CC(=O)NCCC[CH]F + [H], 417.9

**Proton affinity**

substituent: molecule, product, proton affinity (kJ/mol)
fluoro: CC(=O)C(O)F, CC(=[OH+])C(O)F, 781.1
difluoromethyl: CC(=O)C(O)C(F)F, CC(=[OH+])C(O)C(F)F, 799.0
ethynyl: C#CC(O)C(C)=O, C#CC(O)C(C)=[OH+], 820.2
4-(trifluoromethyl)phenyl: CC(=O)C(O)c1ccc(C(F)(F)F)cc1, CC(=[OH+])C(O)c1ccc(C(F)(F)F)cc1, 827.8
methylthio: CSC(O)C(C)=O, CSC(O)C(C)=[OH+], 834.7
phenyl: CC(=O)C(O)c1ccccc1, CC(=[OH+])C(O)c1ccccc1, 851.2
tert-butyl: CC(=O)C(O)C(C)(C)C, CC(=[OH+])C(O)C(C)(C)C, 852.1
methoxymethyl: COCC(O)C(C)=O, COCC(O)C(C)=[OH+], 860.1